## Proton affinities (calculated, gas phase, 298.15 K, machine-learned potential, ±0.02 eV)

### CC(=O)CNC(=O)CO

ion formed: atom; proton affinity (eV)
- CC(=O)CNC(=[OH+])CO: O; 9.346

### CC(=O)CNC(=O)COC(C)=O

- CC(=O)CNC(=[OH+])COC(C)=O: O; 9.346

### CC(=O)CNC(=O)COC(F)(F)F

- CC(=O)CNC(=[OH+])COC(F)(F)F: O; 9.061